Relaxed molecules, calculated positions (Å). Atoms in no particular order

28
C9H13BO3S2
O 2.072 2.128 -1.437
H 2.040 -1.253 -2.117
S -0.705 1.558 -2.893
H -2.733 0.352 -2.471
S 0.350 -0.142 -3.261
H 1.243 -0.540 3.419
H 0.657 -1.834 4.487
C 1.461 -0.371 -1.832
O 3.737 0.500 -1.223
H -2.649 1.914 -1.641
O -0.257 -1.782 2.703
H -2.185 -1.663 -1.327
H -1.017 2.075 0.388
C -0.617 0.345 1.577
H 1.148 2.255 -1.688
H 0.862 -0.646 -0.963
H -0.181 0.923 2.376
C -1.103 0.998 0.447
C -1.755 -1.096 -0.511
H 4.252 1.282 -1.006
C -0.702 -1.045 1.654
C -2.104 0.993 -1.856
B 2.444 0.823 -1.502
H -1.338 -2.838 0.685
C 0.361 -1.080 3.765
H -0.334 -0.382 4.233
C -1.670 0.293 -0.610
C -1.278 -1.763 0.606

Bonds of each atom but hydrogen, with their lengths:
O1: H15 0.966, B23 1.359
S3: S5 2.034, C22 1.831
S5: S3 2.034, C8 1.825
C8: H2 1.093, S5 1.825, H16 1.091, B23 1.581
O9: H20 0.961, B23 1.362
O11: C21 1.357, C25 1.415
C14: H17 1.078, C18 1.393, C21 1.395
C18: H13 1.082, C14 1.393, C27 1.391
C19: H12 1.083, C27 1.395, C28 1.386
C21: O11 1.357, C14 1.395, C28 1.395
C22: S3 1.831, H4 1.088, H10 1.092, C27 1.494
B23: O1 1.359, C8 1.581, O9 1.362
C25: H6 1.091, H7 1.085, O11 1.415, H26 1.091
C27: C18 1.391, C19 1.395, C22 1.494
C28: C19 1.386, C21 1.395, H24 1.080

Aromatic bonds: C14:C18, C14:C21, C18:C27, C19:C27, C19:C28, C21:C28

SMILES: COc1ccc(CSSCB(O)O)cc1

Atoms in the order of the SMILES: C25, O11, C21, C28, C19, C27, C22, S3, S5, C8, B23, O1, O9, C18, C14


27
C12H10FN3O
C 0.340 0.972 1.050
C -0.704 0.753 0.029
H -2.188 -1.713 -3.145
N -2.584 0.218 -1.898
H -0.838 2.290 2.281
C 0.649 -2.760 -1.653
H -1.888 2.524 0.435
O -0.743 -3.554 -3.416
C 2.319 1.364 2.941
H 0.336 -2.726 -0.614
C -2.694 1.298 -1.134
C -1.776 1.624 -0.146
H 1.297 -1.901 -1.817
C 2.575 0.526 1.869
H 3.537 0.043 1.785
C 0.118 1.807 2.149
C -0.531 -2.704 -2.575
H -3.552 1.930 -1.321
N -1.429 -1.647 -2.484
N -0.568 -0.334 -0.744
H 0.946 2.642 3.961
H 1.181 -3.681 -1.870
F 3.280 1.556 3.856
C 1.576 0.331 0.928
C -1.507 -0.543 -1.658
C 1.106 2.007 3.103
H 1.744 -0.322 0.084

Bonds of each atom but hydrogen, with their lengths:
C1: C2 1.477, C16 1.398, C24 1.398
C2: C1 1.477, C12 1.392, N20 1.341
N4: C11 1.327, C25 1.340
C6: H10 1.086, H13 1.088, C17 1.499, H22 1.086
O8: C17 1.214
C9: C14 1.385, F23 1.341, C26 1.382
C11: N4 1.327, C12 1.387, H18 1.082
C12: C2 1.392, H7 1.077, C11 1.387
C14: C9 1.385, H15 1.080, C24 1.386
C16: C1 1.398, H5 1.079, C26 1.388
C17: C6 1.499, O8 1.214, N19 1.390
N19: H3 1.009, C17 1.390, C25 1.381
N20: C2 1.341, C25 1.327
F23: C9 1.341
C24: C1 1.398, C14 1.386, H27 1.080
C25: N4 1.340, N19 1.381, N20 1.327
C26: C9 1.382, C16 1.388, H21 1.079

Double bond: O8=C17
Aromatic bonds: C1:C16, C1:C24, C2:C12, C2:N20, N4:C11, N4:C25, C9:C14, C9:C26, C11:C12, C14:C24, C16:C26, N20:C25

SMILES: CC(=O)Nc1nccc(-c2ccc(F)cc2)n1

Atoms in the order of the SMILES: C6, C17, O8, N19, C25, N4, C11, C12, C2, C1, C16, C26, C9, F23, C14, C24, N20